Computed bonds broken and formed (gas phase, 298.15 K, bond dissociation enthalpies in kcal/mol, machine-learned potential, ±0.6 kcal/mol)

Cc1ccncc1Cc1ccccc1 + ammonia (N) -> NCc1ccncc1Cc1ccccc1 + hydrogen ([H][H]): ΔH 19.5 kcal/mol
  broken: C-H in Cc1ccncc1Cc1ccccc1 91.1, N-H in ammonia (N) 107.2
  formed: C-N in NCc1ccncc1Cc1ccccc1 74.7, H-H in hydrogen ([H][H]) 104.1